# Calculated effects of one substituent (isolated molecules, 298.15 K, machine-learned potential, ±2 kJ/mol)

## Bond dissociation enthalpy

substituent: molecule, product, bond dissociation enthalpy (kJ/mol)
dimethylamino: CSc1ccc(N(C)C)s1, CSc1[c]cc(N(C)C)s1 + [H], 483
methoxy: COc1ccc(SC)s1, COc1c[c]c(SC)s1 + [H], 483
amino: CSc1ccc(N)s1, CSc1[c]cc(N)s1 + [H], 483
hydroxy: CSc1ccc(O)s1, CSc1[c]cc(O)s1 + [H], 484
acetoxy: CSc1ccc(OC(C)=O)s1, CSc1[c]cc(OC(C)=O)s1 + [H], 484
tert-butyl: CSc1ccc(C(C)(C)C)s1, CSc1[c]cc(C(C)(C)C)s1 + [H], 484
cyclopropyl: CSc1ccc(C2CC2)s1, CSc1[c]cc(C2CC2)s1 + [H], 484
methylthio: CSc1ccc(SC)s1, CSc1[c]cc(SC)s1 + [H], 484
aminomethyl: CSc1ccc(CN)s1, CSc1[c]cc(CN)s1 + [H], 484
isopropyl: CSc1ccc(C(C)C)s1, CSc1[c]cc(C(C)C)s1 + [H], 484
ethyl: CCc1ccc(SC)s1, CCc1c[c]c(SC)s1 + [H], 485
methyl: CSc1ccc(C)s1, CSc1[c]cc(C)s1 + [H], 485
benzyl: CSc1ccc(Cc2ccccc2)s1, CSc1[c]cc(Cc2ccccc2)s1 + [H], 485
bromo: CSc1ccc(Br)s1, CSc1[c]cc(Br)s1 + [H], 485
mercapto: CSc1ccc(S)s1, CSc1[c]cc(S)s1 + [H], 485
acetamido: CSc1ccc(NC(C)=O)s1, CSc1[c]cc(NC(C)=O)s1 + [H], 485
phenyl: CSc1ccc(-c2ccccc2)s1, CSc1[c]cc(-c2ccccc2)s1 + [H], 485
chloro: CSc1ccc(Cl)s1, CSc1[c]cc(Cl)s1 + [H], 485
fluoro: CSc1ccc(F)s1, CSc1[c]cc(F)s1 + [H], 485
hydroxymethyl: CSc1ccc(CO)s1, CSc1[c]cc(CO)s1 + [H], 485
H: CSc1cccs1 (2-methylthiothiophene), CSc1[c]ccs1 + [H], 486
vinyl: C=Cc1ccc(SC)s1, C=Cc1c[c]c(SC)s1 + [H], 486
acetyl: CSc1ccc(C(C)=O)s1, CSc1[c]cc(C(C)=O)s1 + [H], 486
carbamoyl: CSc1ccc(C(N)=O)s1, CSc1[c]cc(C(N)=O)s1 + [H], 486
ethynyl: C#Cc1ccc(SC)s1, C#Cc1c[c]c(SC)s1 + [H], 487
methylsulfonyl: CSc1ccc(S(C)(=O)=O)s1, CSc1[c]cc(S(C)(=O)=O)s1 + [H], 487
methoxycarbonyl: COC(=O)c1ccc(SC)s1, COC(=O)c1c[c]c(SC)s1 + [H], 487
formyl: CSc1ccc(C=O)s1, CSc1[c]cc(C=O)s1 + [H], 487
carboxy: CSc1ccc(C(=O)O)s1, CSc1[c]cc(C(=O)O)s1 + [H], 487
nitro: CSc1ccc([N+](=O)[O-])s1, CSc1[c]cc([N+](=O)[O-])s1 + [H], 488
trifluoromethyl: CSc1ccc(C(F)(F)F)s1, CSc1[c]cc(C(F)(F)F)s1 + [H], 488
cyano: CSc1ccc(C#N)s1, CSc1[c]cc(C#N)s1 + [H], 489

substituent: molecule, product, bond dissociation enthalpy (kJ/mol)
silyl: O=C([SiH3])C[SiH3], O=C([SiH3])[CH][SiH3] + [H], 390
H: O=CC[SiH3], O=C[CH][SiH3] + [H], 391
chloromethyl: O=C(C[SiH3])CCl, O=C([CH][SiH3])CCl + [H], 393
vinyl: C=CC(=O)C[SiH3], C=CC(=O)[CH][SiH3] + [H], 393
carboxy: O=C(O)C(=O)C[SiH3], O=C(O)C(=O)[CH][SiH3] + [H], 393
hydroxymethyl: O=C(CO)C[SiH3], O=C([CH][SiH3])CO + [H], 396
nitro: O=C(C[SiH3])[N+](=O)[O-], O=C([CH][SiH3])[N+](=O)[O-] + [H], 398
hydroxy: O=C(O)C[SiH3], O=C(O)[CH][SiH3] + [H], 400
amino: NC(=O)C[SiH3], NC(=O)[CH][SiH3] + [H], 400
chloro: O=C(Cl)C[SiH3], O=C(Cl)[CH][SiH3] + [H], 402
dimethylamino: CN(C)C(=O)C[SiH3], CN(C)C(=O)[CH][SiH3] + [H], 402
methoxy: COC(=O)C[SiH3], COC(=O)[CH][SiH3] + [H], 402
phenoxy: O=C(C[SiH3])Oc1ccccc1, O=C([CH][SiH3])Oc1ccccc1 + [H], 403

## Proton affinity

substituent: molecule, product, proton affinity (kJ/mol)
nitro: CC(C)c1ncccc1[N+](=O)[O-], CC(C)c1[nH+]cccc1[N+](=O)[O-], 904
cyano: CC(C)c1ncccc1C#N, CC(C)c1[nH+]cccc1C#N, 909
trifluoromethyl: CC(C)c1ncccc1C(F)(F)F, CC(C)c1[nH+]cccc1C(F)(F)F, 922
methylsulfonyl: CC(C)c1ncccc1S(C)(=O)=O, CC(C)c1[nH+]cccc1S(C)(=O)=O, 923
fluoro: CC(C)c1ncccc1F, CC(C)c1[nH+]cccc1F, 931
formyl: CC(C)c1ncccc1C=O, CC(C)c1[nH+]cccc1C=O, 936
chloro: CC(C)c1ncccc1Cl, CC(C)c1[nH+]cccc1Cl, 938
bromo: CC(C)c1ncccc1Br, CC(C)c1[nH+]cccc1Br, 939
carboxy: CC(C)c1ncccc1C(=O)O, CC(C)c1[nH+]cccc1C(=O)O, 943
acetyl: CC(=O)c1cccnc1C(C)C, CC(=O)c1ccc[nH+]c1C(C)C, 949
carbamoyl: CC(C)c1ncccc1C(N)=O, CC(C)c1[nH+]cccc1C(N)=O, 950
ethynyl: C#Cc1cccnc1C(C)C, C#Cc1ccc[nH+]c1C(C)C, 951
methoxycarbonyl: COC(=O)c1cccnc1C(C)C, COC(=O)c1ccc[nH+]c1C(C)C, 953
acetoxy: CC(=O)Oc1cccnc1C(C)C, CC(=O)Oc1ccc[nH+]c1C(C)C, 954
H: CC(C)c1ccccn1 (2-isopropylpyridine), CC(C)c1cccc[nH+]1, 954
mercapto: CC(C)c1ncccc1S, CC(C)c1[nH+]cccc1S, 954
hydroxy: CC(C)c1ncccc1O, CC(C)c1[nH+]cccc1O, 957
acetamido: CC(=O)Nc1cccnc1C(C)C, CC(=O)Nc1ccc[nH+]c1C(C)C, 963
vinyl: C=Cc1cccnc1C(C)C, C=Cc1ccc[nH+]c1C(C)C, 965
hydroxymethyl: CC(C)c1ncccc1CO, CC(C)c1[nH+]cccc1CO, 967
methyl: Cc1cccnc1C(C)C, Cc1ccc[nH+]c1C(C)C, 968
phenyl: CC(C)c1ncccc1-c1ccccc1, CC(C)c1[nH+]cccc1-c1ccccc1, 969
cyclopropyl: CC(C)c1ncccc1C1CC1, CC(C)c1[nH+]cccc1C1CC1, 970
ethyl: CCc1cccnc1C(C)C, CCc1ccc[nH+]c1C(C)C, 971
methylthio: CSc1cccnc1C(C)C, CSc1ccc[nH+]c1C(C)C, 971
methoxy: COc1cccnc1C(C)C, COc1ccc[nH+]c1C(C)C, 973
aminomethyl: CC(C)c1ncccc1CN, CC(C)c1[nH+]cccc1CN, 974
benzyl: CC(C)c1ncccc1Cc1ccccc1, CC(C)c1[nH+]cccc1Cc1ccccc1, 974
isopropyl: CC(C)c1cccnc1C(C)C, CC(C)c1ccc[nH+]c1C(C)C, 975
tert-butyl: CC(C)c1ncccc1C(C)(C)C, CC(C)c1[nH+]cccc1C(C)(C)C, 975
dimethylamino: CC(C)c1ncccc1N(C)C, CC(C)c1[nH+]cccc1N(C)C, 977
amino: CC(C)c1ncccc1N, CC(C)c1[nH+]cccc1N, 978